Conformers (computed, gas phase, atoms numbered as in the SMILES, hydrogens last, ±0.1 kcal/mol):

C#C[C@@H]1CCCCCS[C@@H]1C[C@@]1(OC(F)(F)F)CCCSC1:

conformer  shape                                                                                                                          relative energy (kcal/mol)
1          S9-C10-C11-C12 67°; C10-C11-C12-O13 39°; C11-C12-O13-C14 83°; C12-O13-C14-F15 -164°                                            0.00
2          S9-C10-C11-C12 100°; C10-C11-C12-O13 -176°; C11-C12-O13-C14 -49°; C12-O13-C14-F15 80°                                          0.63
3          S9-C10-C11-C12 71°; C10-C11-C12-O13 -69°; C11-C12-O13-C14 -82°; C12-O13-C14-F15 36°                                            0.74
4          S9-C10-C11-C12 87°; C10-C11-C12-O13 171°; C11-C12-O13-C14 40°; C12-O13-C14-F15 164°                                            1.22
5          S9-C10-C11-C12 -72°; C10-C11-C12-O13 175°; C11-C12-O13-C14 -53°; C12-O13-C14-F15 84°; C11 on C12 equatorial; O13 on C12 axial  1.32

C#C[C@@H]1CCCCCS[C@H]1C[C@@]1(OC(F)(F)F)CCCSC1:

conformer  shape                                                                                                                           relative energy (kcal/mol)
1          S9-C10-C11-C12 -71°; C10-C11-C12-O13 -33°; C11-C12-O13-C14 -73°; C12-O13-C14-F15 -80°; C11 on C12 equatorial; O13 on C12 axial  0.00
2          S9-C10-C11-C12 -93°; C10-C11-C12-O13 170°; C11-C12-O13-C14 46°; C12-O13-C14-F15 165°; C11 on C12 equatorial; O13 on C12 axial   0.72
3          S9-C10-C11-C12 -96°; C10-C11-C12-O13 176°; C11-C12-O13-C14 -52°; C12-O13-C14-F15 -158°                                          1.97
4          S9-C10-C11-C12 -159°; C10-C11-C12-O13 37°; C11-C12-O13-C14 72°; C12-O13-C14-F15 -164°; C11 on C12 equatorial; O13 on C12 axial  3.01
5          S9-C10-C11-C12 -167°; C10-C11-C12-O13 161°; C11-C12-O13-C14 49°; C12-O13-C14-F15 161°; C11 on C12 equatorial; O13 on C12 axial  3.92

C#C[C@@H]1CCCCCS[C@H]1C[C@]1(OC(F)(F)F)CCCSC1:

conformer  shape                                                                                                                            relative energy (kcal/mol)
1          S9-C10-C11-C12 -148°; C10-C11-C12-O13 44°; C11-C12-O13-C14 77°; C12-O13-C14-F15 -165°; C11 on C12 axial; O13 on C12 equatorial   0.00
2          S9-C10-C11-C12 -143°; C10-C11-C12-O13 59°; C11-C12-O13-C14 -157°; C12-O13-C14-F15 -50°; C11 on C12 axial; O13 on C12 equatorial  0.06
3          S9-C10-C11-C12 -83°; C10-C11-C12-O13 59°; C11-C12-O13-C14 79°; C12-O13-C14-F15 -38°                                              1.63
4          S9-C10-C11-C12 -83°; C10-C11-C12-O13 -60°; C11-C12-O13-C14 165°; C12-O13-C14-F15 164°                                            1.76
5          S9-C10-C11-C12 -83°; C10-C11-C12-O13 -161°; C11-C12-O13-C14 -82°; C12-O13-C14-F15 163°                                           2.34

C#C[C@@H]1CCCCN1C=O:

conformer  shape              relative energy (kcal/mol)
1          C7-N8-C9-O10 179°  0.00
2          C7-N8-C9-O10 3°    2.14
3          C7-N8-C9-O10 176°  5.03
4          C7-N8-C9-O10 179°  5.57